# Reaction enthalpies from bond strengths, calculated (isolated molecules, 298.15 K, bond dissociation enthalpies in kJ/mol, from a machine-learned potential, ±2 kJ/mol)

Oc1nc(Br)cs1 + hydrogen, [H][H] -> hydrogen bromide, Br + Oc1nccs1; broken Br-C in Oc1nc(Br)cs1 344, H-H in hydrogen, [H][H] 435; formed Br-H in hydrogen bromide, Br 365, C-H in Oc1nccs1 480; ΔH 779 - 845 = -66 kJ/mol

NCN1CCN(CN)CC1 + hydrogen bromide, Br -> NCBr + NCN1CCNCC1; broken C-N in NCN1CCN(CN)CC1 323, Br-H in hydrogen bromide, Br 365; formed C-Br in NCBr 285, N-H in NCN1CCNCC1 399; ΔH 688 - 684 = 4 kJ/mol